**Bond strengths, computed (isolated molecules, 298.15 K, machine-learned potential, ±0.5 kcal/mol)**

**C=NCOC**

| bond | radicals formed | bond dissociation enthalpy (kcal/mol) |
| --- | --- | --- |
| C-H | [CH]=NCOC + hydrogen atom ([H]) | 97.9 |
| C-H | [CH2]OCN=C + hydrogen atom ([H]) | 96.6 |
| C-O | C=NC[O] + methyl radical ([CH3]) | 82.5 |
| C-H | C=N[CH]OC + hydrogen atom ([H]) | 80.0 |
| C-O | [CH2]N=C + methoxy radical (C[O]) | 75.7 |
| C-N | C=[N] + [CH2]OC | 72.5 |

**NCC=CCC=O**

| bond | radicals formed | bond dissociation enthalpy (kcal/mol) |
| --- | --- | --- |
| C-H | NCC=[C]CC=O + hydrogen atom ([H]) | 109.4 |
| C-H | NC[C]=CCC=O + hydrogen atom ([H]) | 108.3 |
| N-H | [NH]CC=CCC=O + hydrogen atom ([H]) | 100.6 |
| C-C | [CH2]N + [CH]=CCC=O | 94.0 |
| C-C | [CH]=CCN + [CH2]C=O | 93.9 |
| C-H | NCC=CC[C]=O + hydrogen atom ([H]) | 89.0 |
| C-H | NCC=C[CH]C=O + hydrogen atom ([H]) | 79.5 |
| C-H | N[CH]C=CCC=O + hydrogen atom ([H]) | 77.2 |
| C-N | amino radical ([NH2]) + [CH2]C=CCC=O | 71.2 |
| C-C | [CH2]C=CCN + formyl radical ([CH]=O) | 68.7 |

**CC(=O)OC=CC=CO**

| bond | radicals formed | bond dissociation enthalpy (kcal/mol) |
| --- | --- | --- |
| C-C | [CH]=COC(C)=O + [CH]=CO | 120.4 |
| C-H | CC(=O)O[C]=CC=CO + hydrogen atom ([H]) | 115.5 |
| C-H | CC(=O)OC=CC=[C]O + hydrogen atom ([H]) | 110.7 |
| C-O | [CH]=CC=COC(C)=O + hydroxyl radical ([OH]) | 110.5 |
| C-H | CC(=O)OC=C[C]=CO + hydrogen atom ([H]) | 104.4 |
| C-O | CC([O])=O + [CH]=CC=CO | 101.3 |
| C-H | CC(=O)OC=[C]C=CO + hydrogen atom ([H]) | 100.1 |
| C-H | [CH2]C(=O)OC=CC=CO + hydrogen atom ([H]) | 99.0 |
| C-C | methyl radical ([CH3]) + O=[C]OC=CC=CO | 96.3 |
| O-H | CC(=O)OC=CC=C[O] + hydrogen atom ([H]) | 74.9 |
| C-O | acetyl radical (C[C]=O) + [O]C=CC=CO | 56.5 |

**CC(C)c1ccnnn1**

| bond | radicals formed | bond dissociation enthalpy (kcal/mol) |
| --- | --- | --- |
| C-H | CC(C)c1[c]cnnn1 + hydrogen atom ([H]) | 110.7 |
| C-H | CC(C)c1c[c]nnn1 + hydrogen atom ([H]) | 107.1 |
| C-H | [CH2]C(C)c1ccnnn1 + hydrogen atom ([H]) | 102.1 |
| C-C | isopropyl radical (C[CH]C) + [c]1ccnnn1 | 99.1 |
| C-H | C[C](C)c1ccnnn1 + hydrogen atom ([H]) | 86.1 |
| C-C | methyl radical ([CH3]) + C[CH]c1ccnnn1 | 77.7 |

**CC(C)(C)C(=O)CC=O**

| bond | radicals formed | bond dissociation enthalpy (kcal/mol) |
| --- | --- | --- |
| C-H | [CH2]C(C)(C)C(=O)CC=O + hydrogen atom ([H]) | 101.3 |
| C-H | CC(C)(C)C(=O)C[C]=O + hydrogen atom ([H]) | 90.0 |
| C-H | CC(C)(C)C(=O)[CH]C=O + hydrogen atom ([H]) | 89.9 |
| C-C | tert-butyl radical (C[C](C)C) + O=[C]CC=O | 81.3 |
| C-C | methyl radical ([CH3]) + C[C](C)C(=O)CC=O | 77.3 |
| C-C | [CH2]C(=O)C(C)(C)C + formyl radical ([CH]=O) | 76.7 |
| C-C | CC(C)(C)[C]=O + [CH2]C=O | 74.3 |

**C=CC(C=O)C1CO1**

| bond | radicals formed | bond dissociation enthalpy (kcal/mol) |
| --- | --- | --- |
| C-H | [CH]=CC(C=O)C1CO1 + hydrogen atom ([H]) | 111.1 |
| C-H | C=[C]C(C=O)C1CO1 + hydrogen atom ([H]) | 108.4 |
| C-H | C=CC(C=O)C1[CH]O1 + hydrogen atom ([H]) | 103.9 |
| C-H | C=CC(C=O)[C]1CO1 + hydrogen atom ([H]) | 102.6 |
| C-H | C=CC([C]=O)C1CO1 + hydrogen atom ([H]) | 89.5 |
| C-C | vinyl radical ([CH]=C) + O=C[CH]C1CO1 | 88.4 |
| C-H | C=C[C](C=O)C1CO1 + hydrogen atom ([H]) | 78.0 |
| C-C | C=C[CH]C=O + [CH]1CO1 | 74.2 |
| C-C | C=C[CH]C1CO1 + formyl radical ([CH]=O) | 65.5 |